A distorted molecule: calculated forces (kJ/mol/Å, ±0.9) and positions (Å); atoms in the order of the SMILES, hydrogens last

C/C(O)=C\P(C)C:

Energy above the relaxed shape: 936.2 kJ/mol

C1: force (1110.6, -766.3, 1906.7); at (0.888, -2.032, 1.026)
C2: force (-764.4, 30.3, -1653.9); at (0.382, -1.628, 0.028)
O3: force (-190.2, 427.7, -248.5); at (0.312, -2.980, -0.845)
C4: force (117.2, 192.2, 339.1); at (-0.151, -0.549, -0.489)
P5: force (113.1, 74.5, -263.6); at (-0.023, 0.948, 0.633)
C6: force (1441.6, -908.0, 2022.8); at (0.767, 2.229, -0.848)
C7: force (86.6, 621.9, -308.6); at (-1.702, 1.514, 0.441)
H8: force (-304.7, 73.4, -50.7); at (2.105, -2.423, 0.970)
H9: force (30.1, 158.2, -253.3); at (0.473, -2.917, 1.769)
H10: force (-24.2, 91.8, -9.0); at (1.068, -1.339, 1.839)
H11: force (160.9, -186.8, 281.8); at (-0.153, -2.566, -1.724)
H12: force (-100.0, 3.7, -232.9); at (-0.556, -0.452, -1.417)
H13: force (30.0, 68.2, -34.2); at (1.766, 1.829, -0.860)
H14: force (-1423.8, -296.7, -2249.1); at (0.338, 2.190, -1.497)
H15: force (-90.6, 998.0, 442.9); at (0.576, 3.059, -0.558)
H16: force (-320.6, -276.7, 251.8); at (-2.407, 1.009, 0.895)
H17: force (49.1, -295.6, -114.3); at (-1.826, 2.684, 0.890)
H18: force (79.4, -9.7, 173.2); at (-2.061, 1.598, -0.669)